Effects of one substituent (computed, gas phase, 298.15 K, ±2 kJ/mol)

**Bond dissociation enthalpy**

| substituent | molecule | product | bond dissociation enthalpy (kJ/mol) |
| --- | --- | --- | --- |
| vinyl | C=CCCCCCS(C)(=O)=O | C=C[CH]CCCCS(C)(=O)=O + [H] | 357.8 |
| acetyl | CC(=O)CCCCCS(C)(=O)=O | CC(=O)[CH]CCCCS(C)(=O)=O + [H] | 384.4 |
| dimethylamino | CN(C)CCCCCS(C)(=O)=O | CN(C)[CH]CCCCS(C)(=O)=O + [H] | 386.7 |
| mercapto | CS(=O)(=O)CCCCCS | CS(=O)(=O)CCCC[CH]S + [H] | 390.9 |
| methoxycarbonyl | COC(=O)CCCCCS(C)(=O)=O | COC(=O)[CH]CCCCS(C)(=O)=O + [H] | 393.2 |
| carboxy | CS(=O)(=O)CCCCCC(=O)O | CS(=O)(=O)CCCC[CH]C(=O)O + [H] | 395.1 |
| methoxy | COCCCCCS(C)(=O)=O | CO[CH]CCCCS(C)(=O)=O + [H] | 397.7 |
| acetamido | CC(=O)NCCCCCS(C)(=O)=O | CC(=O)N[CH]CCCCS(C)(=O)=O + [H] | 399.1 |
| hydroxy | CS(=O)(=O)CCCCCO | CS(=O)(=O)CCCC[CH]O + [H] | 399.2 |
| nitro | CS(=O)(=O)CCCCC[N+](=O)[O-] | CS(=O)(=O)CCCC[CH][N+](=O)[O-] + [H] | 400.5 |
| cyclopropyl | CS(=O)(=O)CCCCCC1CC1 | CS(=O)(=O)CCCC[CH]C1CC1 + [H] | 402.6 |
| carbamoyl | CS(=O)(=O)CCCCCC(N)=O | CS(=O)(=O)CCCC[CH]C(N)=O + [H] | 402.8 |
| benzyl | CS(=O)(=O)CCCCCCc1ccccc1 | CS(=O)(=O)CCCC[CH]Cc1ccccc1 + [H] | 409.4 |
| methylsulfonyl | CS(=O)(=O)CCCCCS(C)(=O)=O | CS(=O)(=O)[CH]CCCCS(C)(=O)=O + [H] | 410.7 |
| bromo | CS(=O)(=O)CCCCCBr | CS(=O)(=O)CCCC[CH]Br + [H] | 413.1 |
| methyl | CCCCCCS(C)(=O)=O | C[CH]CCCCS(C)(=O)=O + [H] | 413.1 |
| ethyl | CCCCCCCS(C)(=O)=O | CC[CH]CCCCS(C)(=O)=O + [H] | 414.1 |
| fluoro | CS(=O)(=O)CCCCCF | CS(=O)(=O)CCCC[CH]F + [H] | 417.4 |
| aminomethyl | CS(=O)(=O)CCCCCCN | CS(=O)(=O)CCCC[CH]CN + [H] | 417.5 |
| H | CCCCCS(C)(=O)=O | [CH2]CCCCS(C)(=O)=O + [H] | 425.2 |

| substituent | molecule | product | bond dissociation enthalpy (kJ/mol) |
| --- | --- | --- | --- |
| isopropyl | C#CCNS(=O)(=O)CC(C)C | C#CC[N]S(=O)(=O)CC(C)C + [H] | 423.7 |
| hydroxymethyl | C#CCNS(=O)(=O)CCO | C#CC[N]S(=O)(=O)CCO + [H] | 424.2 |
| dimethylamino | C#CCNS(=O)(=O)CN(C)C | C#CC[N]S(=O)(=O)CN(C)C + [H] | 424.5 |
| ethyl | C#CCNS(=O)(=O)CCC | C#CC[N]S(=O)(=O)CCC + [H] | 425.8 |
| tert-butyl | C#CCNS(=O)(=O)CC(C)(C)C | C#CC[N]S(=O)(=O)CC(C)(C)C + [H] | 425.8 |
| vinyl | C#CCNS(=O)(=O)CC=C | C#CC[N]S(=O)(=O)CC=C + [H] | 429.8 |
| formyl | C#CCNS(=O)(=O)CC=O | C#CC[N]S(=O)(=O)CC=O + [H] | 430.9 |
| carbamoyl | C#CCNS(=O)(=O)CC(N)=O | C#CC[N]S(=O)(=O)CC(N)=O + [H] | 431.9 |
| ethynyl | C#CCNS(=O)(=O)CC#C | C#CC[N]S(=O)(=O)CC#C + [H] | 433.8 |
| fluoro | C#CCNS(=O)(=O)CF | C#CC[N]S(=O)(=O)CF + [H] | 435.6 |
| methylthio | C#CCNS(=O)(=O)CSC | C#CC[N]S(=O)(=O)CSC + [H] | 435.8 |
| mercapto | C#CCNS(=O)(=O)CS | C#CC[N]S(=O)(=O)CS + [H] | 436.3 |
| chloro | C#CCNS(=O)(=O)CCl | C#CC[N]S(=O)(=O)CCl + [H] | 436.7 |
| trifluoromethyl | C#CCNS(=O)(=O)CC(F)(F)F | C#CC[N]S(=O)(=O)CC(F)(F)F + [H] | 436.7 |
| aminomethyl | C#CCNS(=O)(=O)CCN | C#CC[N]S(=O)(=O)CCN + [H] | 438.7 |
| cyano | C#CCNS(=O)(=O)CC#N | C#CC[N]S(=O)(=O)CC#N + [H] | 438.8 |
| acetamido | C#CCNS(=O)(=O)CNC(C)=O | C#CC[N]S(=O)(=O)CNC(C)=O + [H] | 439.1 |
| acetoxy | C#CCNS(=O)(=O)COC(C)=O | C#CC[N]S(=O)(=O)COC(C)=O + [H] | 441.3 |
| methylsulfonyl | C#CCNS(=O)(=O)CS(C)(=O)=O | C#CC[N]S(=O)(=O)CS(C)(=O)=O + [H] | 442.6 |
| carboxy | C#CCNS(=O)(=O)CC(=O)O | C#CC[N]S(=O)(=O)CC(=O)O + [H] | 443.8 |

**Deprotonation enthalpy**

| substituent | molecule | product | deprotonation enthalpy (kJ/mol) |
| --- | --- | --- | --- |
| nitro | O=C(NCc1ccccc1)OC[N+](=O)[O-] | O=C(NCc1ccccc1)O[CH-][N+](=O)[O-] | 1467.9 |
| formyl | O=CCOC(=O)NCc1ccccc1 | O=C[CH-]OC(=O)NCc1ccccc1 | 1483.3 |
| acetyl | CC(=O)COC(=O)NCc1ccccc1 | CC(=O)[CH-]OC(=O)NCc1ccccc1 | 1494.9 |
| carboxy | O=C(O)COC(=O)NCc1ccccc1 | O=C(O)[CH-]OC(=O)NCc1ccccc1 | 1514.9 |
| methylsulfonyl | CS(=O)(=O)COC(=O)NCc1ccccc1 | CS(=O)(=O)[CH-]OC(=O)NCc1ccccc1 | 1524.6 |
| methoxycarbonyl | COC(=O)COC(=O)NCc1ccccc1 | COC(=O)[CH-]OC(=O)NCc1ccccc1 | 1528.7 |
| cyano | N#CCOC(=O)NCc1ccccc1 | N#C[CH-]OC(=O)NCc1ccccc1 | 1533.1 |
| carbamoyl | NC(=O)COC(=O)NCc1ccccc1 | NC(=O)[CH-]OC(=O)NCc1ccccc1 | 1556.3 |